# Bond lengths and angles (computed, isolated molecules, atoms numbered as in the SMILES, hydrogens last)

## CC(=O)O[C@H]1CCC[C@@H](C(C)(C)C)C1

bond	length (Å)
C1-C2	1.501
C2=O3	1.205
C2-O4	1.344
O4-C5	1.445
C5-C6	1.512
C6-C7	1.524
C7-C8	1.526
C8-C9	1.532
C9-C10	1.550
C10-C11	1.530
C10-C12	1.529
C10-C13	1.531
C9-C14	1.533
C14-C5	1.518

angle	value (degrees)
C1-C2-O3	125.1
C1-C2-O4	110.8
O3-C2-O4	124.0
C2-O4-C5	116.3
O4-C5-C6	107.0
O4-C5-C14	109.9
C6-C5-C14	111.8
C5-C6-C7	109.5
C6-C7-C8	111.5
C7-C8-C9	111.4
C8-C9-C10	114.2
C8-C9-C14	108.9
C10-C9-C14	113.4
C9-C10-C11	109.7

## CC(=O)O[C@H]1CCC[C@@H](C(F)(F)F)C1

bond	length (Å)
C1-C2	1.499
C2=O3	1.204
C2-O4	1.347
O4-C5	1.440
C5-C6	1.517
C6-C7	1.525
C7-C8	1.524
C8-C9	1.527
C9-C10	1.509
C10-F11	1.340
C10-F12	1.340
C10-F13	1.340
C9-C14	1.528
C14-C5	1.516

angle	value (degrees)
C1-C2-O3	125.5
C1-C2-O4	110.8
O3-C2-O4	123.8
C2-O4-C5	116.1
O4-C5-C6	110.5
O4-C5-C14	106.2
C6-C5-C14	111.8
C5-C6-C7	110.1
C6-C7-C8	111.2
C7-C8-C9	110.2
C8-C9-C10	111.3
C8-C9-C14	111.2
C10-C9-C14	110.7
C9-C10-F11	112.3

## CC(=O)O[C@H]1CCC[C@H](C(N)=O)C1

bond	length (Å)
C1-C2	1.501
C2=O3	1.204
C2-O4	1.345
O4-C5	1.451
C5-C6	1.520
C6-C7	1.525
C7-C8	1.524
C8-C9	1.532
C9-C10	1.516
C10-N11	1.359
C10=O12	1.217
C9-C13	1.528
C13-C5	1.515

angle	value (degrees)
C1-C2-O3	125.2
C1-C2-O4	110.8
O3-C2-O4	124.0
C2-O4-C5	116.1
O4-C5-C6	109.8
O4-C5-C13	106.2
C6-C5-C13	112.1
C5-C6-C7	111.7
C6-C7-C8	111.1
C7-C8-C9	111.0
C8-C9-C10	109.2
C8-C9-C13	110.4
C10-C9-C13	109.4
C9-C10-N11	115.8

## CC(=O)O[C@H]1CCC[C@@H](C(N)=O)C1

bond	length (Å)
C1-C2	1.499
C2=O3	1.205
C2-O4	1.345
O4-C5	1.442
C5-C6	1.513
C6-C7	1.526
C7-C8	1.524
C8-C9	1.527
C9-C10	1.517
C10-N11	1.361
C10=O12	1.216
C9-C13	1.533
C13-C5	1.517

angle	value (degrees)
C1-C2-O3	125.3
C1-C2-O4	110.8
O3-C2-O4	123.9
C2-O4-C5	116.2
O4-C5-C6	107.0
O4-C5-C13	110.0
C6-C5-C13	111.5
C5-C6-C7	110.0
C6-C7-C8	111.3
C7-C8-C9	111.1
C8-C9-C10	110.4
C8-C9-C13	110.5
C10-C9-C13	108.7
C9-C10-N11	115.7

## CC(=O)O[C@H]1CCC[C@H](Cc2ccccc2)C1

bond	length (Å)
C1-C2	1.501
C2=O3	1.205
C2-O4	1.344
O4-C5	1.450
C5-C6	1.520
C6-C7	1.525
C7-C8	1.525
C8-C9	1.526
C9-C10	1.531
C10-C11	1.504
C11:C12	1.393
C12:C13	1.392
C13:C14	1.390
C14:C15	1.392
C15:C16	1.389
C9-C17	1.527
C17-C5	1.517
C16:C11	1.396

angle	value (degrees)
C1-C2-O3	125.2
C1-C2-O4	110.7
O3-C2-O4	124.0
C2-O4-C5	116.2
O4-C5-C6	109.8
O4-C5-C17	106.1
C6-C5-C17	112.0
C5-C6-C7	111.6
C6-C7-C8	111.1
C7-C8-C9	111.2
C8-C9-C10	112.2
C8-C9-C17	110.1
C10-C9-C17	110.2
C9-C10-C11	113.2

## CC(=O)O[C@H]1CCC[C@@H](Cc2ccccc2)C1

bond	length (Å)
C1-C2	1.500
C2=O3	1.205
C2-O4	1.345
O4-C5	1.444
C5-C6	1.513
C6-C7	1.526
C7-C8	1.525
C8-C9	1.526
C9-C10	1.532
C10-C11	1.504
C11:C12	1.394
C12:C13	1.392
C13:C14	1.390
C14:C15	1.392
C15:C16	1.390
C9-C17	1.527
C17-C5	1.517
C16:C11	1.396

angle	value (degrees)
C1-C2-O3	125.2
C1-C2-O4	110.9
O3-C2-O4	124.0
C2-O4-C5	116.1
O4-C5-C6	107.1
O4-C5-C17	110.2
C6-C5-C17	111.6
C5-C6-C7	109.9
C6-C7-C8	111.4
C7-C8-C9	111.4
C8-C9-C10	112.2
C8-C9-C17	110.2
C10-C9-C17	110.4
C9-C10-C11	113.2